# Bonds broken and formed, computed (isolated molecules, 298.15 K, bond dissociation enthalpies in kcal/mol, from a machine-learned potential, ±0.7 kcal/mol)

COC(=O)c1cc(C=O)cc(N(C)C)c1 + OO -> COC(=O)c1cc(C(=O)O)cc(N(C)C)c1 + O
Broken: C-H in COC(=O)c1cc(C=O)cc(N(C)C)c1 91.3, O-O in OO 50.1
Formed: C-O in COC(=O)c1cc(C(=O)O)cc(N(C)C)c1 109.6, H-O in O 118.6
ΔH = 141.4 - 228.2 = -86.8 kcal/mol

COC(=O)c1cc(NC(C)=O)cc(OC(C)=O)c1 + F -> CC(=O)F + COC(=O)c1cc(N)cc(OC(C)=O)c1
Broken: C-N in COC(=O)c1cc(NC(C)=O)cc(OC(C)=O)c1 84.2, F-H in F 136.3
Formed: C-F in CC(=O)F 121.7, N-H in COC(=O)c1cc(N)cc(OC(C)=O)c1 92.3
ΔH = 220.5 - 214.0 = 6.5 kcal/mol